Computed conformers (isolated molecules, atoms numbered as in the SMILES, hydrogens last, from a machine-learned potential, ±0.004 eV)

C[S@](=O)[P@@H]C[C@H]1CO1

conformer	shape	relative energy (eV)
1	C1-S2-P4-C5 95°; S2-P4-C5-C6 -89°; P4-C5-C6-C7 103°	0.000
2	C1-S2-P4-C5 95°; S2-P4-C5-C6 -69°; P4-C5-C6-C7 -119°	0.024
3	C1-S2-P4-C5 80°; S2-P4-C5-C6 140°; P4-C5-C6-C7 87°	0.044
4	C1-S2-P4-C5 -171°; S2-P4-C5-C6 -83°; P4-C5-C6-C7 98°	0.098
5	C1-S2-P4-C5 176°; S2-P4-C5-C6 176°; P4-C5-C6-C7 -141°	0.104

C[S@](=O)[P@H]CCC(=O)O

conformer	shape	relative energy (eV)
1	C1-S2-P4-C5 166°; S2-P4-C5-C6 -77°; P4-C5-C6-C7 -69°; C5-C6-C7-O8 0°; C6-C7-O9-H18 180°	0.000
2	C1-S2-P4-C5 169°; S2-P4-C5-C6 -45°; P4-C5-C6-C7 86°; C5-C6-C7-O8 8°; C6-C7-O9-H18 178°	0.037
3	C1-S2-P4-C5 159°; S2-P4-C5-C6 75°; P4-C5-C6-C7 170°; C5-C6-C7-O8 -12°; C6-C7-O9-H18 179°	0.051
4	C1-S2-P4-C5 166°; S2-P4-C5-C6 164°; P4-C5-C6-C7 60°; C5-C6-C7-O8 -17°; C6-C7-O9-H18 178°	0.072
5	C1-S2-P4-C5 163°; S2-P4-C5-C6 -167°; P4-C5-C6-C7 -71°; C5-C6-C7-O8 -13°; C6-C7-O9-H18 178°	0.076

C[S@](=O)[P@@H]COC(F)(F)F

conformer	shape	relative energy (eV)
1	C1-S2-P4-C5 85°; S2-P4-C5-O6 -94°; P4-C5-O6-C7 179°; C5-O6-C7-F8 60°	0.000
2	C1-S2-P4-C5 82°; S2-P4-C5-O6 -93°; P4-C5-O6-C7 -98°; C5-O6-C7-F8 177°	0.021
3	C1-S2-P4-C5 170°; S2-P4-C5-O6 60°; P4-C5-O6-C7 -177°; C5-O6-C7-F8 179°	0.104
4	C1-S2-P4-C5 85°; S2-P4-C5-O6 175°; P4-C5-O6-C7 -102°; C5-O6-C7-F8 178°	0.153